Computed electron affinities of radicals (gas phase, 298.15 K, from a machine-learned potential, ±2 kJ/mol)

radical: anion; electron affinity (kJ/mol)
O=S(=O)(O)[CH]C1CCC1: O=S(=O)(O)[CH-]C1CCC1; 214
O=S(=O)(O)[CH]CCO: O=S(=O)(O)[CH-]CCO; 218
[O]S(=O)(=O)CC1CCC1: O=S(=O)([O-])CC1CCC1; 435
[O]S(=O)(=O)CCCO: O=S(=O)([O-])CCCO; 470